Electron affinities of radicals (computed, isolated molecules, 298.15 K, ±1.9 kJ/mol):

radical	anion	electron affinity (kJ/mol)
C=COC(C=C)C[NH]	C=COC(C=C)C[NH-]	109
CN(C)CC([NH])CO	CN(C)CC([NH-])CO	137
[CH2]S(=O)COOC	[CH2-]S(=O)COOC	195
CN(C)CC(N)C[O]	CN(C)CC(N)C[O-]	204
CSc1cnc([NH])nc1	CSc1cnc([NH-])nc1	252
[O]OC(=O)C=CCCl	O=C(C=CCCl)O[O-]	254
O=C[CH]C(=O)OCBr	O=C[CH-]C(=O)OCBr	336
CN(CB([O])O)[N+](=O)[O-]	CN(CB([O-])O)[N+](=O)[O-]	351